Distorted molecules, calculated positions (Å) and forces (eV/Å, ±0.009). Atoms in the order of the SMILES, hydrogens last

CS[C@H]1C(=O)N[C@H]1CO

Energy above the relaxed shape: 1.083 eV

{"atoms": ["C", "S", "C", "C", "O", "N", "C", "C", "O", "H", "H", "H", "H", "H", "H", "H", "H", "H"],
 "positions": [[-1.052, -2.601, -0.036], [0.068, -1.442, 0.775], [0.401, -0.366, -0.625], [-0.786, 0.442, -1.19], [-1.888, 0.177, -1.589], [-0.094, 1.614, -1.051], [1.019, 1.025, -0.298], [1.002, 1.249, 1.153], [-0.166, 1.539, 1.793], [-0.53, -3.134, -0.827], [-1.911, -2.073, -0.438], [-1.367, -3.309, 0.727], [0.942, -0.908, -1.399], [-0.474, 2.546, -0.989], [1.99, 1.185, -0.767], [1.525, 2.446, 1.215], [1.767, 0.768, 1.692], [-0.536, 0.65, 1.844]],
 "forces": [[-0.017, 0.004, 0.021], [0.04, -0.022, -0.023], [-0.075, -0.259, -0.767], [0.024, -0.164, -0.007], [-0.033, 0.041, 0.006], [0.035, 0.146, 0.116], [-0.764, -1.598, -0.939], [3.461, 7.843, 0.08], [-1.205, -1.698, 0.187], [0.001, 0.014, 0.016], [-0.007, -0.001, -0.013], [0.006, 0.014, -0.012], [-0.069, -0.054, -0.034], [0.029, -0.004, 0.015], [-0.013, 0.075, 0.348], [-0.887, -2.905, -0.244], [0.522, -1.487, 0.735], [-1.048, 0.054, 0.519]]}

CC#C/C=C/C1CC1

Energy above the relaxed shape: 0.267 eV

{"atoms": ["C", "C", "C", "C", "C", "C", "C", "C", "H", "H", "H", "H", "H", "H", "H", "H", "H", "H"],
 "positions": [[-3.718, -0.967, 1.939], [-2.372, -0.659, 1.452], [-1.291, -0.385, 1.024], [0.013, -0.041, 0.522], [0.281, 0.75, -0.485], [1.588, 1.074, -0.993], [2.206, 0.208, -2.091], [2.787, 0.226, -0.722], [-4.433, -0.938, 1.195], [-4.025, -0.257, 2.732], [-3.736, -1.989, 2.434], [0.858, -0.5, 1.083], [-0.612, 1.251, -0.965], [1.786, 2.162, -1.119], [1.62, -0.657, -2.377], [2.716, 0.729, -2.903], [2.685, -0.691, -0.135], [3.732, 0.716, -0.597]],
 "forces": [[1.41, -0.881, 2.784], [-1.518, -0.32, 0.45], [1.534, 0.63, -0.828], [0.319, -1.874, 2.34], [-2.177, 1.575, -1.351], [1.205, 1.048, -0.779], [-0.39, 0.368, -0.475], [0.212, -0.668, 0.387], [-1.364, -0.002, -1.635], [0.228, -0.256, -0.423], [0.015, 1.132, -0.702], [-0.638, 0.298, -0.477], [1.154, -0.559, 0.324], [-0.155, -0.944, 0.139], [0.154, 0.09, 0.004], [-0.124, -0.263, 0.308], [-0.065, 0.458, -0.165], [0.197, 0.17, 0.098]]}

C=C/C=C/N(C)CC(F)(F)F

Energy above the relaxed shape: 10.669 eV

{"atoms": ["C", "C", "C", "C", "N", "C", "C", "C", "F", "F", "F", "H", "H", "H", "H", "H", "H", "H", "H", "H", "H"],
 "positions": [[0.083, 3.748, -1.32], [-0.255, 2.645, -0.439], [-0.279, 1.417, -0.555], [-0.46, 0.707, 0.233], [-0.6, -0.738, 0.118], [-0.311, -1.588, -1.235], [-0.48, -1.767, 1.128], [0.969, -1.932, 1.594], [1.816, -2.449, 0.365], [1.166, -2.837, 2.703], [1.652, -0.827, 1.967], [0.173, 3.466, -2.155], [-0.118, 4.697, -0.851], [-0.449, 3.178, 0.537], [0.077, 0.986, -1.888], [-0.723, 0.766, 1.324], [-0.482, -2.615, -1.053], [-0.893, -1.16, -1.817], [0.835, -1.32, -1.64], [-0.888, -2.779, 0.931], [-0.858, -1.243, 1.98]],
 "forces": [[-3.025, -0.924, 13.909], [1.221, 17.898, 0.436], [6.289, 8.197, -26.965], [-5.958, -25.307, 23.99], [0.614, -3.971, -3.772], [7.725, 1.674, 5.308], [1.594, 2.438, 1.594], [4.144, -1.974, -0.5], [-2.226, 0.93, 3.636], [-0.764, 1.776, -3.126], [-1.486, -1.205, -0.718], [1.71, -2.62, -12.212], [0.439, 0.241, -0.815], [-0.081, -1.481, -0.44], [-1.125, 1.026, 3.923], [0.427, 1.425, -0.956], [0.015, -0.688, 0.126], [-5.493, 3.215, -5.938], [-2.924, -1.152, 1.203], [-0.081, 1.064, 0.012], [-1.014, -0.561, 1.301]]}

COc1ccc(/C=C/[C@H]2C[C@@H]2C(F)F)cc1

Energy above the relaxed shape: 1.807 eV

{"atoms": ["C", "O", "C", "C", "C", "C", "C", "C", "C", "C", "C", "C", "F", "F", "C", "C", "H", "H", "H", "H", "H", "H", "H", "H", "H", "H", "H", "H", "H", "H"],
 "positions": [[1.772, -2.918, -4.74], [2.436, -2.468, -3.598], [1.682, -1.686, -2.684], [2.333, -1.213, -1.556], [1.572, -0.513, -0.626], [0.188, -0.209, -0.798], [-0.554, 0.578, 0.101], [-0.056, 1.229, 1.307], [-0.878, 1.988, 2.151], [-2.382, 1.707, 2.347], [-1.418, 1.238, 3.478], [-1.41, 1.952, 4.694], [-0.078, 1.965, 5.279], [-1.651, 3.379, 4.51], [-0.355, -0.626, -1.974], [0.315, -1.42, -2.913], [1.346, -2.119, -5.333], [0.961, -3.578, -4.559], [2.531, -3.51, -5.339], [3.395, -1.45, -1.413], [2.152, -0.197, 0.194], [-1.63, 0.586, -0.011], [1.036, 1.251, 1.388], [-0.661, 3.079, 2.334], [-2.995, 2.601, 2.62], [-2.76, 0.919, 1.813], [-1.15, 0.258, 3.48], [-1.943, 1.637, 5.508], [-1.436, -0.413, -2.049], [-0.265, -1.773, -3.766]],
 "forces": [[1.278, -0.629, -1.377], [-0.556, 1.102, 1.676], [-0.489, -1.332, -2.419], [-0.329, -0.091, 0.166], [0.126, -0.214, -0.807], [3.156, -0.316, -0.163], [0.35, 2.206, 5.126], [0.391, -2.741, -5.839], [-2.795, 1.802, 3.419], [2.302, 1.908, 2.068], [-0.781, 3.156, -3.988], [3.813, 4.43, 1.146], [-1.459, -0.24, -0.994], [-0.081, -2.69, 0.162], [-1.84, -0.852, -0.737], [0.328, 0.401, 0.417], [0.27, 0.442, -0.245], [-0.768, -0.783, 0.698], [-0.845, 0.953, 0.663], [-0.625, 0.241, 0.017], [0.094, 0.517, 1.222], [-0.079, 0.153, -0.263], [-0.449, 0.079, 0.391], [0.114, -1.429, -0.133], [0.493, -1.145, -0.542], [-1.285, -1.45, -1.229], [0.501, -2.581, 0.263], [-2.007, -0.7, 1.661], [0.631, -0.214, -0.56], [0.543, 0.018, 0.2]]}

CS/C(O)=C\C(C)=O

Energy above the relaxed shape: 1.587 eV

{"atoms": ["C", "S", "C", "O", "C", "C", "C", "O", "H", "H", "H", "H", "H", "H", "H", "H"],
 "positions": [[-1.136, 0.206, -2.192], [-0.018, -1.276, -1.858], [1.062, -0.879, -0.682], [2.348, -1.184, -0.966], [0.797, -0.221, 0.595], [-0.45, 0.047, 1.202], [-0.398, 0.826, 2.484], [-1.606, -0.281, 0.802], [-1.672, 0.17, -3.087], [-1.934, 0.275, -1.407], [-0.491, 1.057, -2.154], [2.273, -1.376, -1.932], [1.886, 0.049, 1.016], [0.09, 1.781, 2.359], [0.367, 0.113, 3.08], [-1.386, 0.873, 2.735]],
 "forces": [[0.024, -0.453, 3.088], [-2.811, -0.441, -2.9], [-0.002, 3.014, 5.383], [-0.606, -0.306, -1.189], [4.748, -1.71, -3.682], [-2.923, 0.512, -0.217], [4.352, -2.463, -0.333], [2.42, 0.121, 0.007], [-0.121, -0.739, -1.765], [1.092, -0.162, -0.305], [0.259, 0.569, 0.002], [0.79, 0.036, 0.813], [-2.966, -0.341, -0.265], [0.049, 0.248, 0.028], [-2.099, 1.87, -0.355], [-2.205, 0.245, 1.69]]}

CO[C@H](F)CS

Energy above the relaxed shape: 8.172 eV

{"atoms": ["C", "O", "C", "F", "C", "S", "H", "H", "H", "H", "H", "H", "H"],
 "positions": [[-0.727, 0.752, -1.683], [-0.584, 0.596, -0.174], [0.151, -0.741, 0.108], [-0.7, -1.512, -0.608], [0.271, -0.963, 1.369], [1.26, 0.063, 2.098], [-1.153, 0.398, -2.207], [0.378, 1.174, -2.005], [-1.125, 2.04, -1.537], [1.073, -0.703, -0.688], [-0.754, -0.878, 1.815], [0.676, -1.998, 1.56], [0.799, 1.281, 1.971]],
 "forces": [[20.465, 22.813, 23.647], [0.964, -2.316, -1.212], [-0.945, 5.065, -15.116], [-0.747, -2.57, 0.266], [-3.893, -5.457, 7.278], [6.077, 3.288, 4.253], [-17.545, -15.69, -20.172], [-2.552, -1.994, 0.211], [0.461, -3.856, -0.95], [-1.329, 0.007, 2.727], [0.525, -0.651, -0.292], [-0.517, 0.963, -0.085], [-0.963, 0.399, -0.555]]}

C#CCOC(=S)CCOC

Energy above the relaxed shape: 1.897 eV

{"atoms": ["C", "C", "C", "O", "C", "S", "C", "C", "O", "C", "H", "H", "H", "H", "H", "H", "H", "H", "H", "H"],
 "positions": [[2.463, -2.392, 2.105], [1.883, -2.285, 1.18], [1.093, -2.137, -0.177], [0.078, -1.26, 0.204], [-0.818, -1.037, -0.895], [-0.684, -1.779, -2.354], [-1.891, -0.041, -0.544], [-1.203, 1.212, 0.071], [-0.339, 1.821, -0.845], [0.223, 2.988, -0.304], [3.145, -2.49, 3.023], [1.746, -1.937, -0.93], [0.671, -3.148, -0.336], [-2.54, -0.526, 0.165], [-2.472, 0.309, -1.419], [-0.721, 0.972, 1.007], [-2.036, 1.977, 0.414], [-0.5, 3.69, 0.011], [0.831, 3.399, -1.039], [0.869, 2.72, 0.616]],
 "forces": [[9.741, -1.682, 14.76], [-8.645, 1.67, -14.963], [0.031, -3.302, 6.235], [-2.239, 1.259, -3.314], [0.863, -0.422, 0.342], [-0.022, 0.393, 0.862], [1.249, 1.286, -0.241], [-2.553, 1.105, 0.841], [-0.43, -0.403, -0.039], [1.115, -1.907, 2.229], [-1.765, 0.217, -2.115], [1.406, 1.424, -2.27], [0.13, 0.54, -0.28], [-0.355, 0.096, 0.462], [0.48, -0.684, 0.368], [0.58, -0.296, 0.177], [1.216, -1.25, -0.855], [-1.062, 0.768, 0.3], [1.099, 0.759, -1.242], [-0.838, 0.43, -1.259]]}

CS(=O)(=O)C/C(O)=C/CF

Energy above the relaxed shape: 5.177 eV

{"atoms": ["C", "S", "O", "O", "C", "C", "O", "C", "C", "F", "H", "H", "H", "H", "H", "H", "H", "H", "H"],
 "positions": [[0.452, 1.103, -1.682], [-1.16, 0.912, -1.518], [-1.825, 1.735, -0.694], [-1.491, 0.657, -2.779], [-1.251, -0.576, -0.694], [-0.478, -0.453, 0.712], [-0.89, 0.405, 1.606], [0.695, -1.35, 0.98], [1.3, -1.151, 2.458], [2.511, -0.846, 2.1], [0.911, 1.459, -0.723], [0.963, 0.715, -2.417], [0.442, 2.331, -2.235], [-2.262, -0.894, -0.458], [-0.703, -1.349, -1.193], [-1.408, 0.955, 1.053], [1.072, -2.119, 0.253], [0.854, -0.194, 3.051], [1.487, -2.013, 2.903]],
 "forces": [[1.516, 9.523, 3.914], [3.152, -5.586, 2.158], [-3.401, 6.19, 4.598], [-4.083, -0.963, -9.494], [1.685, -1.298, 3.763], [4.68, -6.061, -2.123], [-0.091, 0.234, 1.048], [-5.14, 3.124, 1.307], [-3.771, 4.075, -3.788], [5.525, 2.186, -0.543], [0.306, -1.143, -0.912], [2.471, -3.132, -3.164], [-0.315, -3.102, 1.488], [-0.239, 0.228, -0.37], [0.018, -0.372, -0.545], [-1.397, 1.895, -0.099], [-0.521, 0.999, 1.029], [0.518, -2.847, -1.233], [-0.912, -3.95, 2.965]]}